# Enthalpies of isomers of C4H3F4N (calculated, isolated molecules, 298.15 K, ±0.4 kcal/mol)

isomer              ΔH relative to the lowest isomer listed (kcal/mol)
F/C=C/C=N/C(F)(F)F  0.0
F/N=C/C=C/C(F)(F)F  35.5